## Conformers (computed, isolated molecules, atoms numbered as in the SMILES, hydrogens last, from a machine-learned potential, ±0.004 eV)

### NS(=O)(=O)c1ccc(C=O)cc1

{"conformer": "1", "shape": "H13-N1-S2-O3 -132°; N1-S2-C5-C6 86°; C7-C8-C9-O10 0°", "relative_energy_ev": 0.000}
{"conformer": "2", "shape": "H13-N1-S2-O3 -47°; N1-S2-C5-C6 95°; C7-C8-C9-O10 -179°", "relative_energy_ev": 0.007}

### NS(=O)(=O)c1ccc(CCC[C@@]2(F)CCN[C@@H]2F)cc1

{"conformer": "1", "shape": "H21-N1-S2-O3 0°; N1-S2-C5-C6 88°; C7-C8-C9-C10 102°; C8-C9-C10-C11 -63°; C9-C10-C11-C12 -172°", "relative_energy_ev": 0.000}
{"conformer": "2", "shape": "H21-N1-S2-O3 -3°; N1-S2-C5-C6 89°; C7-C8-C9-C10 -87°; C8-C9-C10-C11 179°; C9-C10-C11-C12 -174°", "relative_energy_ev": 0.017}
{"conformer": "3", "shape": "H21-N1-S2-O3 7°; N1-S2-C5-C6 93°; C7-C8-C9-C10 71°; C8-C9-C10-C11 61°; C9-C10-C11-C12 -180°", "relative_energy_ev": 0.020}
{"conformer": "4", "shape": "H21-N1-S2-O3 -5°; N1-S2-C5-C6 84°; C7-C8-C9-C10 79°; C8-C9-C10-C11 179°; C9-C10-C11-C12 175°", "relative_energy_ev": 0.024}
{"conformer": "5", "shape": "H21-N1-S2-O3 -1°; N1-S2-C5-C6 -85°; C7-C8-C9-C10 76°; C8-C9-C10-C11 61°; C9-C10-C11-C12 69°", "relative_energy_ev": 0.033}

### NS(=O)(=O)c1ccc(CCC[C@@]2(F)CCN[C@H]2F)cc1

{"conformer": "1", "shape": "H21-N1-S2-O3 0°; N1-S2-C5-C6 91°; C7-C8-C9-C10 -72°; C8-C9-C10-C11 -62°; C9-C10-C11-C12 -176°", "relative_energy_ev": 0.000}
{"conformer": "2", "shape": "H21-N1-S2-O3 -6°; N1-S2-C5-C6 86°; C7-C8-C9-C10 76°; C8-C9-C10-C11 65°; C9-C10-C11-C12 -177°", "relative_energy_ev": 0.010}
{"conformer": "3", "shape": "H21-N1-S2-O3 -6°; N1-S2-C5-C6 87°; C7-C8-C9-C10 -72°; C8-C9-C10-C11 -63°; C9-C10-C11-C12 177°", "relative_energy_ev": 0.015}
{"conformer": "4", "shape": "H21-N1-S2-O3 -132°; N1-S2-C5-C6 85°; C7-C8-C9-C10 74°; C8-C9-C10-C11 61°; C9-C10-C11-C12 72°", "relative_energy_ev": 0.028}
{"conformer": "5", "shape": "H21-N1-S2-O3 129°; N1-S2-C5-C6 -90°; C7-C8-C9-C10 74°; C8-C9-C10-C11 63°; C9-C10-C11-C12 70°", "relative_energy_ev": 0.031}

### NS(=O)(=O)c1ccc(CCO)c2cnoc12

{"conformer": "1", "shape": "H17-N1-S2-O3 141°; N1-S2-C5-C6 -124°; C7-C8-C9-C10 -102°; C8-C9-C10-O11 -69°; C9-C10-O11-H25 171°", "relative_energy_ev": 0.000}
{"conformer": "2", "shape": "H17-N1-S2-O3 -136°; N1-S2-C5-C6 123°; C7-C8-C9-C10 94°; C8-C9-C10-O11 63°; C9-C10-O11-H25 -76°", "relative_energy_ev": 0.002}
{"conformer": "3", "shape": "H17-N1-S2-O3 126°; N1-S2-C5-C6 124°; C7-C8-C9-C10 -101°; C8-C9-C10-O11 -68°; C9-C10-O11-H25 172°", "relative_energy_ev": 0.003}
{"conformer": "4", "shape": "H17-N1-S2-O3 -128°; N1-S2-C5-C6 -124°; C7-C8-C9-C10 95°; C8-C9-C10-O11 -64°; C9-C10-O11-H25 63°", "relative_energy_ev": 0.018}
{"conformer": "5", "shape": "H17-N1-S2-O3 137°; N1-S2-C5-C6 -122°; C7-C8-C9-C10 -99°; C8-C9-C10-O11 -177°; C9-C10-O11-H25 -177°", "relative_energy_ev": 0.044}

### NS(=O)(=O)c1ccc(CCO)c2cnsc12

{"conformer": "1", "shape": "H17-N1-S2-O3 136°; N1-S2-C5-C6 98°; C7-C8-C9-C10 98°; C8-C9-C10-O11 -63°; C9-C10-O11-H25 65°", "relative_energy_ev": 0.000}
{"conformer": "2", "shape": "H17-N1-S2-O3 -2°; N1-S2-C5-C6 -99°; C7-C8-C9-C10 97°; C8-C9-C10-O11 -64°; C9-C10-O11-H25 63°", "relative_energy_ev": 0.000}
{"conformer": "3", "shape": "H17-N1-S2-O3 136°; N1-S2-C5-C6 100°; C7-C8-C9-C10 93°; C8-C9-C10-O11 68°; C9-C10-O11-H25 -172°", "relative_energy_ev": 0.020}
{"conformer": "4", "shape": "H17-N1-S2-O3 127°; N1-S2-C5-C6 -100°; C7-C8-C9-C10 -100°; C8-C9-C10-O11 -178°; C9-C10-O11-H25 -179°", "relative_energy_ev": 0.029}
{"conformer": "5", "shape": "H17-N1-S2-O3 5°; N1-S2-C5-C6 100°; C7-C8-C9-C10 -99°; C8-C9-C10-O11 -179°; C9-C10-O11-H25 180°", "relative_energy_ev": 0.033}

### NS(=O)(=O)c1ccc(CNc2cccc(C(F)(F)F)c2)cc1

{"conformer": "1", "shape": "H23-N1-S2-O3 134°; N1-S2-C5-C6 -83°; C7-C8-C9-N10 25°; C8-C9-N10-C11 81°; C9-N10-C11-C12 -19°", "relative_energy_ev": 0.000}
{"conformer": "2", "shape": "H23-N1-S2-O3 137°; N1-S2-C5-C6 99°; C7-C8-C9-N10 -159°; C8-C9-N10-C11 62°; C9-N10-C11-C12 -170°", "relative_energy_ev": 0.006}
{"conformer": "3", "shape": "H23-N1-S2-O3 132°; N1-S2-C5-C6 94°; C7-C8-C9-N10 28°; C8-C9-N10-C11 80°; C9-N10-C11-C12 165°", "relative_energy_ev": 0.006}
{"conformer": "4", "shape": "H23-N1-S2-O3 -3°; N1-S2-C5-C6 90°; C7-C8-C9-N10 71°; C8-C9-N10-C11 174°; C9-N10-C11-C12 -165°", "relative_energy_ev": 0.024}
{"conformer": "5", "shape": "H23-N1-S2-O3 2°; N1-S2-C5-C6 -84°; C7-C8-C9-N10 73°; C8-C9-N10-C11 174°; C9-N10-C11-C12 19°", "relative_energy_ev": 0.035}